# Computed reaction enthalpies from bond strengths (gas phase, 298.15 K, bond dissociation enthalpies in kJ/mol, machine-learned potential, ±2 kJ/mol)

CCc1csc(SC)n1 + C (methane) → CSc1nc(C(C)C)cs1 + [H][H] (hydrogen); broken C-H in CCc1csc(SC)n1 365, C-H in C (methane) 438; formed C-C in CSc1nc(C(C)C)cs1 322, H-H in [H][H] (hydrogen) 435; ΔH 803 - 757 = 46 kJ/mol